**Geometry, computed (gas phase, Å, at the energy minimum)**

30
C10H16N2O2
C 2.309 -2.240 0.551
H 0.863 0.013 -2.341
H -0.131 2.835 -2.248
C -0.674 -0.199 0.650
N 0.452 0.758 -1.799
H -2.503 -0.421 -0.481
C 1.369 -1.530 -0.070
H -0.915 0.832 0.937
C -1.427 -0.503 -0.625
C -0.796 -1.055 1.899
H 0.899 1.858 -0.069
H -1.475 3.858 -1.770
H -1.713 -0.873 2.454
C 0.453 -0.607 2.680
H 2.736 -1.897 1.482
C 1.180 0.910 -0.533
O -2.822 1.918 -0.909
C -1.719 1.869 -1.421
H -0.741 -2.114 1.648
N -1.051 2.955 -1.864
C -0.995 0.536 -1.673
O 1.334 0.052 1.744
H 0.968 -1.898 -1.008
H 0.976 -1.448 3.136
H 0.211 0.119 3.455
C 0.840 -0.211 0.441
H 2.673 -3.168 0.133
H -1.344 0.218 -2.659
H 2.247 0.941 -0.754
H -1.206 -1.509 -0.984
SMILES: C=C[C@@]12CN[C@H](C(N)=O)C[C@H]1CCO2